Electron affinities of radicals, calculated (isolated molecules, 298.15 K, ±0.02 eV)

radical	anion	electron affinity (eV)
[CH2]C(=O)ON1C(=O)CC(=O)NC1=O	[CH2-]C(=O)ON1C(=O)CC(=O)NC1=O	2.608
CC(C)(C)N1C(=O)[CH]C(=O)NC1=O	CC(C)(C)n1c(=O)[cH-]c(=O)[nH]c1=O	3.324
C=CCN1C(=O)[CH]C(=O)NC1=O	C=CCn1c(=O)[cH-]c(=O)[nH]c1=O	3.444
C=CN1C(=O)[CH]C(=O)NC1=O	C=Cn1c(=O)[cH-]c(=O)[nH]c1=O	3.584
CC(=O)ON1C(=O)[CH]C(=O)NC1=O	CC(=O)On1c(=O)[cH-]c(=O)[nH]c1=O	3.639
CC(C)(C)N1C(=O)CC(=O)[N]C1=O	CC(C)(C)N1C(=O)CC(=O)[N-]C1=O	4.172
C=CCN1C(=O)CC(=O)[N]C1=O	C=CCN1C(=O)CC(=O)[N-]C1=O	4.267
C=CN1C(=O)CC(=O)[N]C1=O	C=CN1C(=O)CC(=O)[N-]C1=O	4.384
CC(=O)ON1C(=O)CC(=O)[N]C1=O	CC(=O)ON1C(=O)CC(=O)[N-]C1=O	4.488